Isomers (calculated, isolated molecules, 298.15 K):

C7H8O (±0.4 kcal/mol):

| isomer | ΔH relative to the lowest isomer listed (kcal/mol) |
| --- | --- |
| C=Cc1ccc(C)o1 | 0.0 |
| CC(=O)C1C=CC=C1 | 1.4 |
| O=CC1C=CCC=C1 | 6.8 |
| C=C(C)CC#CC=O | 38.8 |
| C#CCC(=O)C1CC1 | 39.8 |
| C#CCC1=C[C@H](O)C1 | 56.5 |
| C#CC#CCCCO | 58.4 |
| C=CC#CC[C@H]1CO1 | 59.6 |

C15H21N4OP (±0.9 kcal/mol):

| isomer | ΔH relative to the lowest isomer listed (kcal/mol) |
| --- | --- |
| CP(C)[C@H]1CCCN[C@H]1NC(=O)c1cccc2nc[nH]c12 | 0.0 |
| C[C@H](CC[C@H](c1cnc2c(c1)CC2)P(C)C)c1nnon1 | 105.5 |

C11H14N4O6S (±0.3 kcal/mol):

| isomer | ΔH relative to the lowest isomer listed (kcal/mol) |
| --- | --- |
| C[C@H]1NC[C@@H](S(C)(=O)=O)c2noc(OCOc3ncon3)c21 | 0.0 |
| C[C@H]1NC[C@H](S(C)(=O)=O)c2noc(OCOc3ncon3)c21 | 0.5 |

C9H16N2O5 (±0.7 kcal/mol):

| isomer | ΔH relative to the lowest isomer listed (kcal/mol) |
| --- | --- |
| O=C(O)OC[C@H]1CN[C@H]2NCO[C@H]2[C@H]1CO | 0.0 |
| O=[N+]([O-])[C@H]1CCCCC[C@]1(CCO)[N+](=O)[O-] | 120.4 |

C7H6BrNO2 (±0.5 kcal/mol):

| isomer | ΔH relative to the lowest isomer listed (kcal/mol) |
| --- | --- |
| CC(=O)Oc1cccc(Br)n1 | 0.0 |
| CC(=O)Oc1ccc(Br)cn1 | 1.6 |
| CC(=O)Oc1ccnc(Br)c1 | 3.2 |
| COC(=O)c1ccc(Br)nc1 | 3.4 |
| CC(=O)Oc1ccc(Br)nc1 | 4.9 |
| COC(=O)c1cccc(Br)n1 | 5.1 |
| COC(=O)c1ccc(Br)cn1 | 6.6 |
| COC(=O)c1ccncc1Br | 10.2 |

C7H15NS (±0.4 kcal/mol):

| isomer | ΔH relative to the lowest isomer listed (kcal/mol) |
| --- | --- |
| NC[C@H]1CCCC[C@@H]1S | 0.0 |
| CSCNC1CCCC1 | 12.5 |
| CN[C@H]1CCCCSC1 | 12.7 |
| CC(C)(C)C/C=N/CS | 14.3 |
| CSC/C=N/CC(C)C | 16.1 |
| C=CC[C@H](CN)CSC | 23.3 |
| CC(C)/C=C/N(C)CS | 23.3 |
| CSC[C@H](N)CC1CC1 | 26.6 |

C9H14F3NO (±0.2 kcal/mol):

| isomer | ΔH relative to the lowest isomer listed (kcal/mol) |
| --- | --- |
| FC(F)(F)O[C@@H]1C[C@@H]2CCNC[C@@H]2C1 | 0.0 |
| FC(F)(F)O[C@H]1C[C@@H]2CCNC[C@H]2C1 | 0.4 |
| FC(F)(F)O[C@H]1C[C@H]2CCNC[C@@H]2C1 | 0.5 |
| FC(F)(F)O[C@H]1C[C@@H]2CCNC[C@@H]2C1 | 1.0 |

C7H13N (±0.18 kcal/mol):

| isomer | ΔH relative to the lowest isomer listed (kcal/mol) |
| --- | --- |
| CC[C@H]1N[C@@H]1C1CC1 | 0.0 |
| CC[C@H]1N[C@H]1C1CC1 | 2.5 |